**Computed effects of one substituent (isolated molecules, 298.15 K, machine-learned potential, ±0.02 eV)**

Bond dissociation enthalpy

substituent: molecule, product, bond dissociation enthalpy (eV)
- methylthio: CSCCCCCS(C)(=O)=O, [CH2]SC + [CH2]CCCS(C)(=O)=O, 3.551
- acetamido: CC(=O)NCCCCCS(C)(=O)=O, [CH2]NC(C)=O + [CH2]CCCS(C)(=O)=O, 3.685
- acetyl: CC(=O)CCCCCS(C)(=O)=O, [CH2]C(C)=O + [CH2]CCCS(C)(=O)=O, 3.703
- carboxy: CS(=O)(=O)CCCCCC(=O)O, [CH2]CCCS(C)(=O)=O + [CH2]C(=O)O, 3.750
- methoxy: COCCCCCS(C)(=O)=O, [CH2]OC + [CH2]CCCS(C)(=O)=O, 3.773
- methoxycarbonyl: COC(=O)CCCCCS(C)(=O)=O, [CH2]C(=O)OC + [CH2]CCCS(C)(=O)=O, 3.832
- chloro: CS(=O)(=O)CCCCCCl, [CH2]CCCS(C)(=O)=O + [CH2]Cl, 3.843
- methyl: CCCCCCS(C)(=O)=O, [CH2]C + [CH2]CCCS(C)(=O)=O, 3.851
- bromo: CS(=O)(=O)CCCCCBr, [CH2]CCCS(C)(=O)=O + [CH2]Br, 3.904
- hydroxymethyl: CS(=O)(=O)CCCCCCO, [CH2]CCCS(C)(=O)=O + [CH2]CO, 3.905
- acetoxy: CC(=O)OCCCCCS(C)(=O)=O, [CH2]OC(C)=O + [CH2]CCCS(C)(=O)=O, 3.924
- nitro: CS(=O)(=O)CCCCC[N+](=O)[O-], [CH2]CCCS(C)(=O)=O + [CH2][N+](=O)[O-], 3.954

Hydrolysis of the C(=O)-N bond with O

substituent: molecule, product, reaction enthalpy (eV)
- tert-butyl: CN(CS)C(=O)CC(C)(C)C, CC(C)(C)CC(=O)O + CNCS, 0.214
- ethyl: CCCC(=O)N(C)CS, CCCC(=O)O + CNCS, 0.223
- isopropyl: CC(C)CC(=O)N(C)CS, CC(C)CC(=O)O + CNCS, 0.227
- vinyl: C=CCC(=O)N(C)CS, C=CCC(=O)O + CNCS, 0.244
- dimethylamino: CN(C)CC(=O)N(C)CS, CN(C)CC(=O)O + CNCS, 0.246
- acetoxy: CC(=O)OCC(=O)N(C)CS, CC(=O)OCC(=O)O + CNCS, 0.250
- trifluoromethyl: CN(CS)C(=O)CC(F)(F)F, CNCS + O=C(O)CC(F)(F)F, 0.256
- methoxy: COCC(=O)N(C)CS, CNCS + COCC(=O)O, 0.279
- chloro: CN(CS)C(=O)CCl, CNCS + O=C(O)CCl, 0.304
- nitro: CN(CS)C(=O)C[N+](=O)[O-], CNCS + O=C(O)C[N+](=O)[O-], 0.310
- cyano: CN(CS)C(=O)CC#N, CNCS + N#CCC(=O)O, 0.319
- methylsulfonyl: CN(CS)C(=O)CS(C)(=O)=O, CNCS + CS(=O)(=O)CC(=O)O, 0.360